Calculated reaction enthalpies from bond strengths (isolated molecules, 298.15 K, bond dissociation enthalpies in kJ/mol, ±2 kJ/mol)

O=c1ccoc(O)c1 + chlorine (ClCl) -> hydrogen chloride (Cl) + O=c1cc(O)occ1Cl: ΔH -106.9 kJ/mol
  broken: H-C in O=c1ccoc(O)c1 489.1, Cl-Cl in chlorine (ClCl) 242.0
  formed: H-Cl in hydrogen chloride (Cl) 431.1, C-Cl in O=c1cc(O)occ1Cl 406.9